Reaction enthalpies from bond strengths (computed, gas phase, 298.15 K, bond dissociation enthalpies in kJ/mol, from a machine-learned potential, ±2 kJ/mol)

ClCC=Cc1ccc(Cl)cc1 + OO → O + Oc1cc(C=CCCl)ccc1Cl; broken H-C in ClCC=Cc1ccc(Cl)cc1 479, O-O in OO 210; formed H-O in O 496, C-O in Oc1cc(C=CCCl)ccc1Cl 479; ΔH 689 - 975 = -286 kJ/mol